Computed heats of reaction (isolated molecules, 298.15 K, machine-learned potential, ±0.6 kcal/mol)

reaction	type	reaction enthalpy (kcal/mol)	ΔG (kcal/mol)	log10 K
NC(C=O)C(=O)OCO + C ⇌ CC(N)C=O + O=COCO	exchange of groups with methane	7.2	5.0	-3.7
NC(C=O)C(=O)OCO + O ⇌ NC(C(=O)OCO)C(O)O	hydration of the carbonyl group	-10.3	2.0	-1.5
NC(C=O)C(=O)OCO + ClCl ⇌ NC(Cl)(C=O)C(=O)OCO + Cl	chlorination of a saturated carbon	-30.2	-29.4	21.5
NC(C=O)C(=O)OCO ⇌ NC(C=O)C(=O)OC=O + [H][H]	loss of hydrogen from the alcohol	17.6	8.0	-5.9
NC(C=O)C(=O)OCS + [H][H] ⇌ NC(CO)C(=O)OCS	hydrogenation of the C=O bond	-20.7	-11.8	8.6
NC(C=O)C(=O)OCS + ClCl ⇌ NC(C=O)C(=O)OC(S)Cl + Cl	chlorination of a saturated carbon	-23.7	-23.2	17.0
NC(C=O)C(=O)OCS + OO ⇌ NC(C(=O)O)C(=O)OCS + O	oxidation of the C(=O)-H group with hydrogen peroxide	-86.2	-84.4	61.9
NC(C=O)C(=O)OCS + O ⇌ NC(C(=O)OCS)C(O)O	hydration of the carbonyl group	-11.5	0.4	-0.3
NC(C=O)C(=O)OC[N+](=O)[O-] + [H][H] ⇌ NC(CO)C(=O)OC[N+](=O)[O-]	hydrogenation of the C=O bond	-21.2	-12.2	8.9
NC(C=O)C(=O)OC[N+](=O)[O-] + ClCl ⇌ NC(Cl)(C=O)C(=O)OC[N+](=O)[O-] + Cl	chlorination of a saturated carbon	-28.6	-27.6	20.2
NC(C=O)C(=O)OC[N+](=O)[O-] + O ⇌ NC(C=O)C(=O)O + O=[N+]([O-])CO	hydrolysis of the C(=O)-O bond	-2.4	-3.6	2.6
NC(C=O)C(=O)OC[N+](=O)[O-] + C ⇌ CC(=O)OC[N+](=O)[O-] + NCC=O	exchange of groups with methane	1.4	-1.6	1.2
NC(CO)C(=O)OCBr + ClCl ⇌ NC(Cl)(CO)C(=O)OCBr + Cl	chlorination of a saturated carbon	-30.0	-29.3	21.4
NC(CO)C(=O)OCBr + Cl ⇌ NC(CO)C(=O)OCCl + Br	exchange of bromine for chlorine	1.3	1.2	-0.9
NC(CO)C(=O)OCBr + C ⇌ CCO + NCC(=O)OCBr	exchange of groups with methane	6.5	3.5	-2.6
NC(CO)C(=O)OCBr + ClCl ⇌ NC(CO)C(=O)OC(Cl)Br + Cl	chlorination of a saturated carbon	-24.4	-23.9	17.5
NC(CO)C(=O)OCF + ClCl ⇌ NC(CO)C(=O)OC(F)Cl + Cl	chlorination of a saturated carbon	-28.3	-27.5	20.1
NC(CO)C(=O)OCF + ClCl ⇌ NC(C(=O)OCF)C(O)Cl + Cl	chlorination of a saturated carbon	-32.3	-31.2	22.9
NC(CO)C(=O)OCF + O ⇌ NC(CO)C(=O)O + OCF	hydrolysis of the C(=O)-O bond	-0.6	-1.3	1.0
NC(CO)C(=O)OCF + C ⇌ CC(=O)OCF + NCCO	exchange of groups with methane	4.1	1.6	-1.2
NC(CO)C(=O)OCO + ClCl ⇌ NC(Cl)(CO)C(=O)OCO + Cl	chlorination of a saturated carbon	-28.7	-28.3	20.7
NC(CO)C(=O)OCO ⇌ NC(CO)C(=O)OC=O + [H][H]	loss of hydrogen from the alcohol	16.2	6.5	-4.8
NC(CO)C(=O)OCO + O ⇌ NC(CO)C(=O)O + OCO	hydrolysis of the C(=O)-O bond	3.1	2.2	-1.6
NC(CO)C(=O)OCO + ClCl ⇌ NC(CO)C(=O)OC(O)Cl + Cl	chlorination of a saturated carbon	-29.3	-28.3	20.7